Weakest bonds, computed (gas phase, 298.15 K, from a machine-learned potential, ±0.5 kcal/mol):

molecule                   weakest bond  bond dissociation enthalpy (kcal/mol)
C[Si](C)(C)CO[N+](=O)[O-]  N-O           34.0
CN(CC=O)[N+](=O)[O-]       N-N           47.0